**Calculated isomers of C8H13NO2 (isolated molecules, 298.15 K, machine-learned potential, ±0.02 eV)**

isomer: relative enthalpy (eV)
- CC(C)(C)c1coc(CO)n1: 0.000
- CC(=O)OC/C=N/CC1CC1: 1.018
- CC(=O)[C@H](C=O)/C=C/N(C)C: 1.068
- CC#CC[C@H](C(=O)O)N(C)C: 1.268